Hydrolysis of the C(=O)-O bond with O by substituent, calculated (isolated molecules, 298.15 K, ±0.03 eV)

| substituent | molecule | product | reaction enthalpy (eV) |
| --- | --- | --- | --- |
| H | CC(=O)OC(C)CCCO | CC(=O)O + CC(O)CCCO | 0.122 |
| trifluoromethoxy | CC(CCCO)OC(=O)COC(F)(F)F | CC(O)CCCO + O=C(O)COC(F)(F)F | 0.188 |
| methoxymethyl | COCCC(=O)OC(C)CCCO | CC(O)CCCO + COCCC(=O)O | 0.197 |
| chloro | CC(CCCO)OC(=O)CCl | CC(O)CCCO + O=C(O)CCl | 0.200 |
| 2-thienyl | CC(CCCO)OC(=O)Cc1cccs1 | CC(O)CCCO + O=C(O)Cc1cccs1 | 0.210 |
| bromo | CC(CCCO)OC(=O)CBr | CC(O)CCCO + O=C(O)CBr | 0.222 |